Conformers (calculated, gas phase, atoms numbered as in the SMILES, hydrogens last, ±0.004 eV):

OC[C@H](OC(F)(F)F)[C@@]1(Oc2cccnn2)CCSC1

| conformer | shape | energy above the lowest (eV) |
| --- | --- | --- |
| 1 | H21-O1-C2-C3 -63°; O1-C2-C3-O4 55°; C2-C3-O4-C5 103°; C3-O4-C5-F6 -178°; C2-C3-C9-O10 -43° | 0.000 |
| 2 | H21-O1-C2-C3 -86°; O1-C2-C3-O4 -176°; C2-C3-O4-C5 101°; C3-O4-C5-F6 65°; C2-C3-C9-O10 56°; hydrogen bond O1-H···N16 1.94 Å | 0.050 |
| 3 | H21-O1-C2-C3 -164°; O1-C2-C3-O4 63°; C2-C3-O4-C5 101°; C3-O4-C5-F6 -178°; C2-C3-C9-O10 -39° | 0.073 |
| 4 | H21-O1-C2-C3 -80°; O1-C2-C3-O4 -169°; C2-C3-O4-C5 107°; C3-O4-C5-F6 -178°; C2-C3-C9-O10 -75°; hydrogen bond O1-H···N16 1.90 Å | 0.093 |
| 5 | H21-O1-C2-C3 -58°; O1-C2-C3-O4 -54°; C2-C3-O4-C5 118°; C3-O4-C5-F6 -177°; C2-C3-C9-O10 -170° | 0.119 |

OC[C@H](OC(F)(F)F)[C@H]1CC[C@H]2CCS[C@H]2O1

| conformer | shape | energy above the lowest (eV) |
| --- | --- | --- |
| 1 | H18-O1-C2-C3 -58°; O1-C2-C3-O4 -164°; C2-C3-O4-C5 106°; C3-O4-C5-F6 -58°; C2-C3-C9-C10 -170°; C3 on C9 equatorial; C13 on C12 axial; S15 on C16 equatorial; hydrogen bond O1-H···O17 2.01 Å | 0.000 |
| 2 | H18-O1-C2-C3 77°; O1-C2-C3-O4 75°; C2-C3-O4-C5 103°; C3-O4-C5-F6 -57°; C2-C3-C9-C10 -166°; C3 on C9 equatorial; C13 on C12 axial; S15 on C16 equatorial | 0.063 |
| 3 | H18-O1-C2-C3 -75°; O1-C2-C3-O4 171°; C2-C3-O4-C5 138°; C3-O4-C5-F6 56°; C2-C3-C9-C10 -97°; C3 on C9 equatorial; C13 on C12 axial; S15 on C16 equatorial; hydrogen bond O1-H···O17 2.11 Å | 0.079 |
| 4 | H18-O1-C2-C3 -178°; O1-C2-C3-O4 -68°; C2-C3-O4-C5 118°; C3-O4-C5-F6 -60°; C2-C3-C9-C10 179°; C3 on C9 equatorial; C13 on C12 axial; S15 on C16 equatorial | 0.154 |

OC[C@H](OC(F)(F)F)[C@H]1CC[C@@H]2CCS[C@@H]2O1

| conformer | shape | energy above the lowest (eV) |
| --- | --- | --- |
| 1 | H18-O1-C2-C3 74°; O1-C2-C3-O4 69°; C2-C3-O4-C5 104°; C3-O4-C5-F6 -56°; C2-C3-C9-C10 -170°; C3 on C9 equatorial; C13 on C12 equatorial; S15 on C16 axial | 0.000 |
| 2 | H18-O1-C2-C3 62°; O1-C2-C3-O4 -67°; C2-C3-O4-C5 120°; C3-O4-C5-F6 55°; C2-C3-C9-C10 177°; C3 on C9 equatorial; C13 on C12 equatorial; S15 on C16 axial | 0.013 |
| 3 | H18-O1-C2-C3 63°; O1-C2-C3-O4 -68°; C2-C3-O4-C5 136°; C3-O4-C5-F6 -65°; C2-C3-C9-C10 -75°; C3 on C9 equatorial; C13 on C12 equatorial; S15 on C16 axial | 0.045 |

OC[C@H](OC(F)(F)F)c1ccccc1F

| conformer | shape | energy above the lowest (eV) |
| --- | --- | --- |
| 1 | H16-O1-C2-C3 61°; O1-C2-C3-O4 -64°; C2-C3-O4-C5 147°; C3-O4-C5-F6 -64°; C2-C3-C9-C10 91° | 0.000 |
| 2 | H16-O1-C2-C3 -62°; O1-C2-C3-O4 59°; C2-C3-O4-C5 138°; C3-O4-C5-F6 177°; C2-C3-C9-C10 100° | 0.047 |
| 3 | H16-O1-C2-C3 64°; O1-C2-C3-O4 -63°; C2-C3-O4-C5 145°; C3-O4-C5-F6 55°; C2-C3-C9-C10 -113° | 0.055 |
| 4 | H16-O1-C2-C3 -68°; O1-C2-C3-O4 178°; C2-C3-O4-C5 143°; C3-O4-C5-F6 -65°; C2-C3-C9-C10 75° | 0.079 |

OC[C@H](O[C@H]1CC[C@H](O)OC1)c1nnns1

| conformer | shape | energy above the lowest (eV) |
| --- | --- | --- |
| 1 | H17-O1-C2-C3 59°; O1-C2-C3-O4 -62°; C2-C3-O4-C5 156°; C3-O4-C5-C6 156°; C7-C8-O9-H27 -62°; O4 on C5 equatorial; O9 on C8 equatorial | 0.000 |
| 2 | H17-O1-C2-C3 -58°; O1-C2-C3-O4 -172°; C2-C3-O4-C5 112°; C3-O4-C5-C6 169°; C7-C8-O9-H27 -61°; O4 on C5 equatorial; O9 on C8 equatorial; hydrogen bond O1-H···N13 2.13 Å | 0.021 |
| 3 | H17-O1-C2-C3 -57°; O1-C2-C3-O4 -172°; C2-C3-O4-C5 114°; C3-O4-C5-C6 -65°; C7-C8-O9-H27 176°; hydrogen bond O1-H···N13 2.12 Å | 0.066 |
| 4 | H17-O1-C2-C3 -92°; O1-C2-C3-O4 -79°; C2-C3-O4-C5 63°; C3-O4-C5-C6 63°; C7-C8-O9-H27 -175°; O4 on C5 equatorial; O9 on C8 equatorial | 0.084 |
| 5 | H17-O1-C2-C3 55°; O1-C2-C3-O4 -61°; C2-C3-O4-C5 156°; C3-O4-C5-C6 158°; C7-C8-O9-H27 177° | 0.114 |

OC[C@H](O[C@H]1CC[C@@H](O)OC1)c1nnns1

| conformer | shape | energy above the lowest (eV) |
| --- | --- | --- |
| 1 | H17-O1-C2-C3 57°; O1-C2-C3-O4 -61°; C2-C3-O4-C5 146°; C3-O4-C5-C6 67°; C7-C8-O9-H27 -176°; O4 on C5 equatorial; O9 on C8 axial | 0.000 |
| 2 | H17-O1-C2-C3 -60°; O1-C2-C3-O4 59°; C2-C3-O4-C5 179°; C3-O4-C5-C6 180°; C7-C8-O9-H27 -177° | 0.099 |
| 3 | H17-O1-C2-C3 -85°; O1-C2-C3-O4 -69°; C2-C3-O4-C5 149°; C3-O4-C5-C6 155°; C7-C8-O9-H27 -178°; O4 on C5 equatorial; O9 on C8 axial | 0.099 |
| 4 | H17-O1-C2-C3 73°; O1-C2-C3-O4 75°; C2-C3-O4-C5 -62°; C3-O4-C5-C6 98°; C7-C8-O9-H27 35°; O4 on C5 equatorial; O9 on C8 axial; hydrogen bond O1-H···N13 2.21 Å | 0.170 |
| 5 | H17-O1-C2-C3 -82°; O1-C2-C3-O4 -68°; C2-C3-O4-C5 129°; C3-O4-C5-C6 -64°; C7-C8-O9-H27 -176°; O4 on C5 equatorial; O9 on C8 axial | 0.174 |